Tautomeric equilibria, computed (gas phase, 298.15 K, ±1.5 kJ/mol):

tautomer A: tautomer B | ΔH (A to B) (kJ/mol) | ΔG (A to B) (kJ/mol) | B at equilibrium (%)
- C#CCC1NC1C(N)=O: C#CCC1NC1C(=N)O | 52.1 | 53.9 | <1
- C#CCC1NC1C(N)=O: C#CCC1NC1=C(N)O | 165.2 | 161.4 | <1
- CC(=O)C1NC1CF: CC(O)=C1NC1CF | 100.8 | 100.3 | <1
- CC(=O)C1NC1CF: C=C(O)C1NC1CF | 48.7 | 53.2 | <1
- CC(=O)NC1NC1C: CC(O)=NC1NC1C | 29.7 | 35.6 | <1
- CC(=O)NC1NC1C: C=C(O)NC1NC1C | 97.8 | 102.1 | <1
- CC(=O)OC1NC1F: C=C(O)OC1NC1F | 104.0 | 107.1 | <1